# Calculated isomers (gas phase, 298.15 K)

## C10H15NO3 (±0.01 eV)

| isomer | relative enthalpy (eV) |
| --- | --- |
| COC(=O)[C@@H]1CCC[C@](C#N)(OC)C1 | 0.000 |
| COC(=O)[C@@H]1CCC[C@@](C#N)(OC)C1 | 0.014 |

## C11H9F3N4O2S2 (±0.014 eV)

| isomer | relative enthalpy (eV) |
| --- | --- |
| CSc1ncc2nc(OC(F)(F)F)c(SC)c(/C=N\O)c2n1 | 0.000 |
| CSc1ncc2nc(OC(F)(F)F)c(SC)c(/C=N/O)c2n1 | 0.023 |

## C5H12N2O3 (±0.02 eV)

| isomer | relative enthalpy (eV) |
| --- | --- |
| CN(C)[C@@H](O)C(=O)OCN | 0.000 |
| CN(C)N(CCO)C(=O)O | 0.412 |
| COCN(C(=O)O)N(C)C | 0.741 |
| CO[C@@H](NN(C)C)C(=O)O | 1.044 |

## C9H15NO4 (±0.01 eV)

| isomer | relative enthalpy (eV) |
| --- | --- |
| NC(=O)[C@@H]1C[C@H](CO)CC[C@H]1C(=O)O | 0.000 |
| NC(=O)[C@@H]1C[C@@H](CO)CC[C@H]1C(=O)O | 0.111 |
| NC(=O)[C@@H]1C[C@@H](CO)CC[C@@H]1C(=O)O | 0.113 |
| NC(=O)[C@@H]1C[C@H](CO)CC[C@@H]1C(=O)O | 0.115 |

## C5H9FO3 (±0.008 eV)

| isomer | relative enthalpy (eV) |
| --- | --- |
| O=CC[C@@H](O)[C@@H](O)CF | 0.000 |
| O=CC[C@@H](O)[C@H](O)CF | 0.009 |

## C6H10O4Si (±0.009 eV)

| isomer | relative enthalpy (eV) |
| --- | --- |
| O=C(O)C[C@@H]1C(=O)OC[C@H]1[SiH3] | 0.000 |
| O=C(O)C[C@@H]1C(=O)OC[C@@H]1[SiH3] | 0.077 |

## C7H11NO4 (±0.02 eV)

| isomer | relative enthalpy (eV) |
| --- | --- |
| CC(=O)OC/C=N/COC(C)=O | 0.000 |
| CO/C(CCC(=O)O)=N/CC=O | 0.261 |
| CO/C(CC=O)=N/COC(C)=O | 0.540 |

## C9H19N2P (±0.02 eV)

| isomer | relative enthalpy (eV) |
| --- | --- |
| CP(C)[C@@H]1NC[C@H]2NCCC[C@@H]12 | 0.000 |
| C=C[C@@H](N/C=C\P(C)C)N(C)C | 1.406 |